# Torsional profiles of c1ccc(Cc2ccco2)cc1 (computed, isolated molecules, the rest relaxed at each angle, atoms numbered as in the SMILES, hydrogens last, machine-learned potential, ±0.004 eV)

| C4-C5-C6-C7 angle (degrees) | torsional energy (eV) |
| --- | --- |
| -150 | 0.071 |
| -120 | 0.026 |
| -90 | 0.038 |
| -60 | 0.067 |
| -30 | 0.026 |
| 0 | 0.000 |
| 30 | 0.026 |
| 60 | 0.067 |
| 90 | 0.038 |
| 120 | 0.026 |
| 150 | 0.071 |
| 180 | 0.133 |